Distorted molecules, calculated positions (Å) and forces (eV/Å, ±0.009). Atoms in the order of the SMILES, hydrogens last

**CN(C)NC(=S)Nc1ccncc1**

Energy above the relaxed shape: 4.866 eV

atom x y z Fx Fy Fz
C1 -0.904 2.116 1.964 4.184 -1.740 4.791
N2 -0.152 0.756 2.126 0.836 1.582 -2.781
C3 0.634 0.701 3.385 -1.070 -4.845 -3.233
N4 -1.048 -0.396 1.705 2.473 7.018 12.261
C5 -1.078 -0.825 0.564 1.001 -0.466 -6.673
S6 -2.433 -1.666 0.334 -1.936 -2.147 -2.152
N7 -0.050 -0.373 -0.252 1.247 1.252 0.537
C8 0.187 -0.642 -1.564 2.380 -1.748 -1.978
C9 1.465 -0.166 -2.087 -2.933 1.682 6.591
C10 1.645 -0.374 -3.336 5.505 -1.124 -9.168
N11 1.013 -1.193 -4.274 -2.635 0.404 3.437
C12 -0.155 -1.755 -3.697 2.746 -0.218 -3.798
C13 -0.494 -1.580 -2.383 4.171 3.698 -1.015
H14 -1.302 2.055 1.035 -1.482 0.615 -2.613
H15 -1.571 2.102 2.846 -0.399 0.753 -0.778
H16 -0.039 2.904 2.166 -2.148 -1.399 -0.861
H17 1.285 -0.230 3.258 -1.142 0.968 0.821
H18 -0.100 0.657 4.107 -0.820 -0.334 2.616
H19 1.301 1.457 3.501 1.434 2.678 -0.068
H20 -1.850 -0.270 2.334 0.142 -1.305 -1.147
H21 0.715 0.339 0.081 -2.623 -1.960 0.330
H22 2.096 0.471 -1.366 -0.707 -0.980 -1.594
H23 2.691 -0.020 -3.926 -2.714 -0.462 2.089
H24 -0.641 -2.409 -4.514 0.226 0.922 2.082
H25 -1.294 -1.891 -1.975 -5.734 -2.847 2.305

**OCC/C=C(\CF)C1CC1**

Energy above the relaxed shape: 0.646 eV

atom x y z Fx Fy Fz
O1 2.926 1.062 -0.058 -1.617 -1.470 2.213
C2 2.062 1.936 -0.714 0.923 0.517 -2.252
C3 0.902 1.278 -1.480 0.697 -1.258 1.719
C4 -0.105 0.767 -0.470 0.023 -0.447 -0.355
C5 -0.177 -0.440 0.129 2.058 -0.137 -1.576
C6 0.864 -1.543 -0.144 0.828 1.643 -0.910
F7 1.692 -1.673 0.988 -0.306 0.014 -0.269
C8 -1.176 -0.813 1.086 -1.832 -1.281 2.263
C9 -2.530 -0.166 1.166 -0.070 -1.481 1.401
C10 -2.450 -1.625 0.636 2.447 4.844 -1.793
H11 2.373 0.608 0.656 1.330 0.677 -1.324
H12 2.753 2.400 -1.443 -0.599 0.087 0.105
H13 1.667 2.722 -0.115 -0.220 0.598 0.919
H14 1.334 0.461 -2.045 -0.066 -0.069 -0.297
H15 0.461 1.983 -2.138 -0.458 0.653 -0.594
H16 -0.856 1.476 -0.180 -0.277 0.356 0.133
H17 1.554 -1.287 -1.022 -1.021 -0.346 1.295
H18 0.396 -2.491 -0.320 -0.246 -0.501 0.044
H19 -0.770 -1.166 2.065 -0.326 0.277 -0.904
H20 -2.698 0.594 0.457 -0.455 0.652 -0.690
H21 -3.006 0.004 2.173 0.702 -0.252 -1.281
H22 -2.493 -1.719 -0.436 -0.300 -0.199 -0.028
H23 -2.735 -2.376 1.220 -1.215 -2.878 2.184

**COc1ccc([C@H]2CC[C@@H](C#N)C2=O)cc1**

Energy above the relaxed shape: 7.295 eV

atom x y z Fx Fy Fz
C1 0.316 3.544 3.224 17.551 3.822 -0.976
O2 1.308 2.339 3.010 -2.653 4.937 2.418
C3 0.990 1.514 2.043 -3.068 1.256 -0.005
C4 1.841 0.500 2.072 2.523 -2.195 -0.950
C5 1.707 -0.430 1.078 -5.034 3.237 -0.840
C6 0.565 -0.312 0.191 4.901 -2.788 -0.212
C7 0.403 -1.302 -0.894 -0.536 -4.519 2.272
C8 -0.797 -2.293 -0.525 -2.680 5.685 -6.270
C9 -1.168 -2.638 -2.242 -0.242 -4.002 5.811
C10 -1.002 -1.434 -2.980 6.343 -3.938 -2.183
C11 -2.034 -0.603 -2.859 -11.241 10.402 0.111
N12 -3.023 0.249 -2.823 7.758 -6.750 -0.108
C13 0.364 -0.998 -2.338 -4.105 2.252 1.571
O14 0.992 -0.143 -2.809 3.202 2.181 -2.236
C15 -0.252 0.718 0.260 -0.695 -1.897 -1.953
C16 -0.149 1.587 1.184 2.251 5.575 5.448
H17 0.381 4.151 2.324 0.429 0.071 -0.218
H18 0.835 4.215 4.062 -1.477 -1.962 -1.621
H19 -0.529 3.368 3.286 -14.115 -4.056 2.126
H20 2.702 0.600 2.744 -0.480 -0.476 -0.276
H21 2.309 -1.187 0.991 3.318 -4.135 -0.619
H22 1.203 -2.032 -0.909 0.975 -0.038 0.551
H23 -0.727 -3.159 -0.019 0.813 -2.638 1.863
H24 -1.726 -1.655 -0.252 1.589 -1.164 0.138
H25 -2.176 -2.934 -2.197 -1.106 -1.016 -0.227
H26 -0.473 -3.512 -2.336 -0.585 1.010 -0.996
H27 -0.701 -1.821 -3.981 -0.701 1.240 -0.060
H28 -0.949 0.851 -0.444 -2.738 0.245 -2.601
H29 -0.717 2.513 1.199 -0.195 -0.339 0.040